# Calculated heats of reaction (gas phase, 298.15 K, ±3 kJ/mol)

{"reaction": "CC(O)(C#N)C(N)C(=O)OCC(=O)O ⇌ CC(=O)C(N)C(=O)OCC(=O)O + C#N", "heat_of_reaction_kj_per_mol": 50.0}